**Bond dissociation enthalpy by substituent (computed, isolated molecules, 298.15 K, machine-learned potential, ±2 kJ/mol)**

substituent	molecule	product	bond dissociation enthalpy (kJ/mol)
2-hydroxyethyl	OCCCC(CO)C(F)(F)F	OCCC[C](CO)C(F)(F)F + [H]	406.0
benzyl	OCC(CCc1ccccc1)C(F)(F)F	OC[C](CCc1ccccc1)C(F)(F)F + [H]	415.5
amino	NCC(CO)C(F)(F)F	NC[C](CO)C(F)(F)F + [H]	417.3
4-aminophenyl	Nc1ccc(CC(CO)C(F)(F)F)cc1	Nc1ccc(C[C](CO)C(F)(F)F)cc1 + [H]	417.8
H	CC(CO)C(F)(F)F	C[C](CO)C(F)(F)F + [H]	417.8
trifluoromethoxy	OCC(COC(F)(F)F)C(F)(F)F	OC[C](COC(F)(F)F)C(F)(F)F + [H]	426.5

substituent	molecule	product	bond dissociation enthalpy (kJ/mol)
methylthio	CSCC(=O)OCc1ccccc1	CSCC([O])=O + [CH2]c1ccccc1	312.0
H	CC(=O)OCc1ccccc1	CC([O])=O + [CH2]c1ccccc1	318.2
cyclopropyl	O=C(CC1CC1)OCc1ccccc1	[O]C(=O)CC1CC1 + [CH2]c1ccccc1	319.4
methyl	CCC(=O)OCc1ccccc1	CCC([O])=O + [CH2]c1ccccc1	320.0
ethyl	CCCC(=O)OCc1ccccc1	CCCC([O])=O + [CH2]c1ccccc1	320.2
tert-butyl	CC(C)(C)CC(=O)OCc1ccccc1	CC(C)(C)CC([O])=O + [CH2]c1ccccc1	320.9
isopropyl	CC(C)CC(=O)OCc1ccccc1	CC(C)CC([O])=O + [CH2]c1ccccc1	321.0
vinyl	C=CCC(=O)OCc1ccccc1	C=CCC([O])=O + [CH2]c1ccccc1	321.4
mercapto	O=C(CS)OCc1ccccc1	[O]C(=O)CS + [CH2]c1ccccc1	321.6
ethynyl	C#CCC(=O)OCc1ccccc1	C#CCC([O])=O + [CH2]c1ccccc1	321.8
2-thienyl	O=C(Cc1cccs1)OCc1ccccc1	[O]C(=O)Cc1cccs1 + [CH2]c1ccccc1	323.0
aminomethyl	NCCC(=O)OCc1ccccc1	NCCC([O])=O + [CH2]c1ccccc1	323.1
bromo	O=C(CBr)OCc1ccccc1	[O]C(=O)CBr + [CH2]c1ccccc1	323.1
phenyl	O=C(Cc1ccccc1)OCc1ccccc1	[O]C(=O)Cc1ccccc1 + [CH2]c1ccccc1	323.7
chloro	O=C(CCl)OCc1ccccc1	[O]C(=O)CCl + [CH2]c1ccccc1	324.2
methoxy	COCC(=O)OCc1ccccc1	COCC([O])=O + [CH2]c1ccccc1	325.0
hydroxymethyl	O=C(CCO)OCc1ccccc1	[O]C(=O)CCO + [CH2]c1ccccc1	327.9
formyl	O=CCC(=O)OCc1ccccc1	[O]C(=O)CC=O + [CH2]c1ccccc1	328.1
benzyl	O=C(CCc1ccccc1)OCc1ccccc1	[O]C(=O)CCc1ccccc1 + [CH2]c1ccccc1	328.3
fluoro	O=C(CF)OCc1ccccc1	[O]C(=O)CF + [CH2]c1ccccc1	328.7
methoxycarbonyl	COC(=O)CC(=O)OCc1ccccc1	COC(=O)CC([O])=O + [CH2]c1ccccc1	328.9
acetyl	CC(=O)CC(=O)OCc1ccccc1	CC(=O)CC([O])=O + [CH2]c1ccccc1	329.2
acetoxy	CC(=O)OCC(=O)OCc1ccccc1	CC(=O)OCC([O])=O + [CH2]c1ccccc1	329.4
trifluoromethyl	O=C(CC(F)(F)F)OCc1ccccc1	[O]C(=O)CC(F)(F)F + [CH2]c1ccccc1	329.5
acetamido	CC(=O)NCC(=O)OCc1ccccc1	CC(=O)NCC([O])=O + [CH2]c1ccccc1	330.1
carbamoyl	NC(=O)CC(=O)OCc1ccccc1	NC(=O)CC([O])=O + [CH2]c1ccccc1	330.5
carboxy	O=C(O)CC(=O)OCc1ccccc1	[O]C(=O)CC(=O)O + [CH2]c1ccccc1	330.8
cyano	N#CCC(=O)OCc1ccccc1	N#CCC([O])=O + [CH2]c1ccccc1	331.2
hydroxy	O=C(CO)OCc1ccccc1	[O]C(=O)CO + [CH2]c1ccccc1	334.1
nitroamino	O=C(CN[N+](=O)[O-])OCc1ccccc1	[O]C(=O)CN[N+](=O)[O-] + [CH2]c1ccccc1	335.6
methylsulfonyl	CS(=O)(=O)CC(=O)OCc1ccccc1	CS(=O)(=O)CC([O])=O + [CH2]c1ccccc1	335.8
nitro	O=C(C[N+](=O)[O-])OCc1ccccc1	[O]C(=O)C[N+](=O)[O-] + [CH2]c1ccccc1	336.8
sulfooxy	O=C(COS(=O)(=O)O)OCc1ccccc1	[O]C(=O)COS(=O)(=O)O + [CH2]c1ccccc1	350.7

substituent	molecule	product	bond dissociation enthalpy (kJ/mol)
hydroxymethyl	OCc1ccc(C(F)(F)F)cc1	OCc1c[c]c(C(F)(F)F)cc1 + [H]	475.0
dimethylamino	CN(C)c1ccc(C(F)(F)F)cc1	CN(C)c1c[c]c(C(F)(F)F)cc1 + [H]	475.4
aminomethyl	NCc1ccc(C(F)(F)F)cc1	NCc1c[c]c(C(F)(F)F)cc1 + [H]	475.9
tert-butyl	CC(C)(C)c1ccc(C(F)(F)F)cc1	CC(C)(C)c1c[c]c(C(F)(F)F)cc1 + [H]	476.1
isopropyl	CC(C)c1ccc(C(F)(F)F)cc1	CC(C)c1c[c]c(C(F)(F)F)cc1 + [H]	476.3
methoxy	COc1ccc(C(F)(F)F)cc1	COc1c[c]c(C(F)(F)F)cc1 + [H]	476.5
methyl	Cc1ccc(C(F)(F)F)cc1	Cc1c[c]c(C(F)(F)F)cc1 + [H]	476.5
ethyl	CCc1ccc(C(F)(F)F)cc1	CCc1c[c]c(C(F)(F)F)cc1 + [H]	476.5
cyclopropyl	FC(F)(F)c1ccc(C2CC2)cc1	FC(F)(F)c1[c]cc(C2CC2)cc1 + [H]	476.6
benzyl	FC(F)(F)c1ccc(Cc2ccccc2)cc1	FC(F)(F)c1[c]cc(Cc2ccccc2)cc1 + [H]	476.7
amino	Nc1ccc(C(F)(F)F)cc1	Nc1c[c]c(C(F)(F)F)cc1 + [H]	476.7
methylthio	CSc1ccc(C(F)(F)F)cc1	CSc1c[c]c(C(F)(F)F)cc1 + [H]	476.8
acetamido	CC(=O)Nc1ccc(C(F)(F)F)cc1	CC(=O)Nc1c[c]c(C(F)(F)F)cc1 + [H]	477.1
phenyl	FC(F)(F)c1ccc(-c2ccccc2)cc1	FC(F)(F)c1[c]cc(-c2ccccc2)cc1 + [H]	477.1
mercapto	FC(F)(F)c1ccc(S)cc1	FC(F)(F)c1[c]cc(S)cc1 + [H]	477.2
H	FC(F)(F)c1ccccc1	FC(F)(F)c1[c]cccc1 + [H]	477.3
vinyl	C=Cc1ccc(C(F)(F)F)cc1	C=Cc1c[c]c(C(F)(F)F)cc1 + [H]	477.7
hydroxy	Oc1ccc(C(F)(F)F)cc1	Oc1c[c]c(C(F)(F)F)cc1 + [H]	477.7
acetyl	CC(=O)c1ccc(C(F)(F)F)cc1	CC(=O)c1c[c]c(C(F)(F)F)cc1 + [H]	477.8
propynyl	CC#Cc1ccc(C(F)(F)F)cc1	CC#Cc1c[c]c(C(F)(F)F)cc1 + [H]	477.8
oxiranyl	FC(F)(F)c1ccc(C2CO2)cc1	FC(F)(F)c1[c]cc(C2CO2)cc1 + [H]	477.8
fluoromethyl	FCc1ccc(C(F)(F)F)cc1	FCc1c[c]c(C(F)(F)F)cc1 + [H]	477.9
2-furyl	FC(F)(F)c1ccc(-c2ccco2)cc1	FC(F)(F)c1[c]cc(-c2ccco2)cc1 + [H]	477.9
2-thienyl	FC(F)(F)c1ccc(-c2cccs2)cc1	FC(F)(F)c1[c]cc(-c2cccs2)cc1 + [H]	478.1
carbamoyl	NC(=O)c1ccc(C(F)(F)F)cc1	NC(=O)c1c[c]c(C(F)(F)F)cc1 + [H]	478.2
acetoxy	CC(=O)Oc1ccc(C(F)(F)F)cc1	CC(=O)Oc1c[c]c(C(F)(F)F)cc1 + [H]	478.2
bromo	FC(F)(F)c1ccc(Br)cc1	FC(F)(F)c1[c]cc(Br)cc1 + [H]	478.4
chloromethyl	FC(F)(F)c1ccc(CCl)cc1	FC(F)(F)c1[c]cc(CCl)cc1 + [H]	478.5
ethynyl	C#Cc1ccc(C(F)(F)F)cc1	C#Cc1c[c]c(C(F)(F)F)cc1 + [H]	478.7
methoxycarbonyl	COC(=O)c1ccc(C(F)(F)F)cc1	COC(=O)c1c[c]c(C(F)(F)F)cc1 + [H]	478.7
chloro	FC(F)(F)c1ccc(Cl)cc1	FC(F)(F)c1[c]cc(Cl)cc1 + [H]	478.8
fluoro	Fc1ccc(C(F)(F)F)cc1	Fc1c[c]c(C(F)(F)F)cc1 + [H]	479.1
formyl	O=Cc1ccc(C(F)(F)F)cc1	O=Cc1c[c]c(C(F)(F)F)cc1 + [H]	479.2
carboxy	O=C(O)c1ccc(C(F)(F)F)cc1	O=C(O)c1c[c]c(C(F)(F)F)cc1 + [H]	479.2
methylsulfonyl	CS(=O)(=O)c1ccc(C(F)(F)F)cc1	CS(=O)(=O)c1c[c]c(C(F)(F)F)cc1 + [H]	479.9
trifluoromethyl	FC(F)(F)c1ccc(C(F)(F)F)cc1	FC(F)(F)c1[c]cc(C(F)(F)F)cc1 + [H]	480.5
cyano	N#Cc1ccc(C(F)(F)F)cc1	N#Cc1c[c]c(C(F)(F)F)cc1 + [H]	480.8
nitro	O=[N+]([O-])c1ccc(C(F)(F)F)cc1	O=[N+]([O-])c1c[c]c(C(F)(F)F)cc1 + [H]	481.2